## Conformers, calculated (isolated molecules, atoms numbered as in the SMILES, hydrogens last, from a machine-learned potential, ±0.4 kJ/mol)

### N#C[C@H]1C[C@H](C#N)[C@@H]2CCCCC[C@H]2[C@H](/C=N\O)N1

conformer: shape | energy above the lowest (kJ/mol)
- 1: C14-C15-C16-N17 167°; C16-N17-O18-H38 180°; hydrogen bond N19-H···O18 2.23 Å | 0.00
- 2: C14-C15-C16-N17 94°; C16-N17-O18-H38 175° | 4.14
- 3: C14-C15-C16-N17 100°; C16-N17-O18-H38 175° | 5.05
- 4: C14-C15-C16-N17 161°; C16-N17-O18-H38 -177° | 6.39
- 5: C14-C15-C16-N17 -68°; C16-N17-O18-H38 -177° | 7.73

### N#C[C@H]1C[C@H](C#N)[C@@H]2CCCCC[C@@H]2[C@@H](/C=N\O)N1

- 1: C14-C15-C16-N17 -167°; C16-N17-O18-H38 178° | 0.00
- 2: C14-C15-C16-N17 -112°; C16-N17-O18-H38 -179° | 14.18
- 3: C14-C15-C16-N17 73°; C16-N17-O18-H38 180° | 14.47
- 4: C14-C15-C16-N17 71°; C16-N17-O18-H38 180° | 24.23
- 5: C14-C15-C16-N17 -101°; C16-N17-O18-H38 -177° | 28.16

### N#C[C@H]1C[C@@](C(=O)Oc2ccccc2)(C(F)F)CN1

- 1: C4-C5-C6-O7 -17°; C5-C6-O8-C9 177°; C6-O8-C9-C10 -87°; C4-C5-C15-F16 58° | 0.00
- 2: C4-C5-C6-O7 146°; C5-C6-O8-C9 -177°; C6-O8-C9-C10 -62°; C4-C5-C15-F16 62° | 0.04
- 3: C4-C5-C6-O7 -15°; C5-C6-O8-C9 177°; C6-O8-C9-C10 -68°; C4-C5-C15-F16 57° | 0.19
- 4: C4-C5-C6-O7 109°; C5-C6-O8-C9 177°; C6-O8-C9-C10 -115°; C4-C5-C15-F16 173° | 4.29
- 5: C4-C5-C6-O7 -13°; C5-C6-O8-C9 180°; C6-O8-C9-C10 70°; C4-C5-C15-F16 57° | 6.21

### N#C[C@H]1C[C@]([C@@H](F)[C@H](N)O)([N+](=O)[O-])NC[C@@H]1F

- 1: C4-C5-C6-F7 -54°; C5-C6-C8-N9 -69°; C6-C8-N9-H23 -58°; C6-C8-O10-H25 63°; C4-C5-N11-O12 -165°; C2 on C3 equatorial; C6 on C5 equatorial; N11 on C5 axial; F17 on C16 equatorial | 0.00
- 2: C4-C5-C6-F7 58°; C5-C6-C8-N9 66°; C6-C8-N9-H23 -76°; C6-C8-O10-H25 -56°; C4-C5-N11-O12 -136°; C2 on C3 equatorial; C6 on C5 equatorial; N11 on C5 axial; F17 on C16 equatorial; hydrogen bond N9-H···O12 2.21 Å; hydrogen bond N14-H···O10 2.12 Å | 1.77
- 3: C4-C5-C6-F7 175°; C5-C6-C8-N9 -176°; C6-C8-N9-H23 166°; C6-C8-O10-H25 87°; C4-C5-N11-O12 33°; C2 on C3 equatorial; C6 on C5 equatorial; N11 on C5 axial; F17 on C16 equatorial | 3.09
- 4: C4-C5-C6-F7 -61°; C5-C6-C8-N9 -81°; C6-C8-N9-H23 -63°; C6-C8-O10-H25 177°; C4-C5-N11-O12 12°; C2 on C3 equatorial; C6 on C5 equatorial; N11 on C5 axial; F17 on C16 equatorial | 4.46
- 5: C4-C5-C6-F7 171°; C5-C6-C8-N9 -68°; C6-C8-N9-H23 -58°; C6-C8-O10-H25 63°; C4-C5-N11-O12 -164°; C2 on C3 equatorial; C6 on C5 equatorial; N11 on C5 axial; F17 on C16 equatorial | 5.26

### N#C[C@H]1C[C@]([C@@H](F)[C@@H](N)O)([N+](=O)[O-])NC[C@H]1F

- 1: C4-C5-C6-F7 68°; C5-C6-C8-N9 -176°; C6-C8-N9-H23 40°; C6-C8-O10-H25 -159°; C4-C5-N11-O12 51°; C2 on C3 equatorial; C6 on C5 equatorial; N11 on C5 axial; F17 on C16 axial; hydrogen bond N14-H···O10 2.01 Å | 0.00
- 2: C4-C5-C6-F7 167°; C5-C6-C8-N9 163°; C6-C8-N9-H23 178°; C6-C8-O10-H25 -53°; C4-C5-N11-O12 21°; C2 on C3 equatorial; C6 on C5 equatorial; N11 on C5 axial; F17 on C16 axial | 1.88
- 3: C4-C5-C6-F7 -67°; C5-C6-C8-N9 62°; C6-C8-N9-H23 -47°; C6-C8-O10-H25 -84°; C4-C5-N11-O12 11°; C2 on C3 equatorial; C6 on C5 equatorial; N11 on C5 axial; F17 on C16 axial; hydrogen bond N9-H···N14 2.19 Å | 4.64
- 4: C4-C5-C6-F7 -53°; C5-C6-C8-N9 174°; C6-C8-N9-H23 -171°; C6-C8-O10-H25 177°; C4-C5-N11-O12 16°; C2 on C3 equatorial; C6 on C5 equatorial; N11 on C5 axial; F17 on C16 axial | 5.15
- 5: C4-C5-C6-F7 70°; C5-C6-C8-N9 179°; C6-C8-N9-H23 -174°; C6-C8-O10-H25 48°; C4-C5-N11-O12 49°; C2 on C3 equatorial; C6 on C5 equatorial; N11 on C5 axial; F17 on C16 axial; hydrogen bond O10-H···N14 2.06 Å | 5.30

### N#C[C@H]1C[C@H]([C@@H](O)B(O)O)[C@@H](NO)c2ncsc21

- 1: C4-C5-C6-O7 -71°; C5-C6-O7-H24 -75°; C5-C6-B8-O9 -130°; C6-B8-O9-H25 0°; C6-B8-O10-H26 179°; hydrogen bond O7-H···O13 2.13 Å; hydrogen bond O9-H···O7 2.12 Å; hydrogen bond N12-H···N15 2.27 Å | 0.00
- 2: C4-C5-C6-O7 -63°; C5-C6-O7-H24 147°; C5-C6-B8-O9 -143°; C6-B8-O9-H25 -179°; C6-B8-O10-H26 -5°; hydrogen bond O7-H···O9 2.18 Å | 11.64
- 3: C4-C5-C6-O7 -59°; C5-C6-O7-H24 130°; C5-C6-B8-O9 -126°; C6-B8-O9-H25 -179°; C6-B8-O10-H26 -179°; hydrogen bond O7-H···O9 2.16 Å | 23.56